**Tautomers, calculated (gas phase, 298.15 K, ±0.3 kcal/mol)**

| tautomer A | tautomer B | ΔH (A to B) (kcal/mol) | ΔG (A to B) (kcal/mol) | B at equilibrium (%) |
| --- | --- | --- | --- | --- |
| COC(=S)CN | COC(S)C=N | 9.5 | 9.5 | <1 |
| COC(=S)CN | COC(S)=CN | 10.6 | 10.2 | <1 |
| NCC1CCC(=O)O1 | NCC1CC=C(O)O1 | 24.9 | 24.4 | <1 |
| CC(C=O)CCN | CC(=CO)CCN | 4.1 | 4.9 | <1 |
| C#CC(=S)CCN | C#CC(S)=CCN | 0.3 | -0.3 | 62 |
| Fc1ccncc1S | FC1C=CN=CC1=S | 33.8 | 33.8 | <1 |
| CCC=CCOC(C)=O | C=C(O)OCC=CCC | 25.7 | 26.2 | <1 |
| O=[N+]([O-])C1CNCS1 | [O-][N+](O)=C1CNCS1 | 12.3 | 11.8 | <1 |
| Cc1cnc(F)[nH]1 | Cc1c[nH]c(F)n1 | -0.6 | -0.6 | 74 |
| CC(C=O)C(F)(F)F | CC(=CO)C(F)(F)F | 6.2 | 6.1 | <1 |
| N#Cc1ccnc(S)c1 | N#Cc1cc[nH]c(=S)c1 | 2.2 | 2.5 | 1 |
| O=C(C=CO)CF | O=CCC(O)=CF | 13.7 | 12.6 | <1 |
| O=C(C=CO)CF | OC=CC(O)=CF | 15.4 | 15.2 | <1 |
| O=C(C=CO)CF | O=CC=C(O)CF | 0.8 | 1.0 | 16 |
| O=C(C=CO)CF | O=CCC(=O)CF | 4.5 | 3.4 | <1 |
| CC(=O)CCC=S | CC(=O)CC=CS | -1.3 | -0.8 | 78 |
| CC(=O)CCC=S | C=C(O)CC=CS | 11.1 | 11.9 | <1 |
| CC(=O)CCC=S | C=C(O)CCC=S | 11.9 | 12.6 | <1 |
| CC(=O)CCC=S | CC(O)=CC=CS | 4.7 | 4.7 | <1 |